Relaxed molecules: calculated positions (Å); atoms in no particular order

17
C7H7NO2
H -0.81 1.16 -0.52
C 0.59 0.34 -2.34
O 0.71 -1.65 1.95
H 0.81 1.37 -2.06
H -0.48 0.23 -2.53
C -0.49 0.45 0.23
C -2.04 1.55 1.74
N 2.85 -3.08 -0.23
C -1.12 0.60 1.53
H -0.84 -0.07 2.32
O 1.02 -0.57 -1.34
C 2.04 -2.36 0.18
H -2.34 2.23 0.95
C 1.01 -1.48 0.79
C 0.45 -0.46 -0.12
H -2.52 1.66 2.70
H 1.15 0.08 -3.24

Bonds of each atom but hydrogen, with their lengths:
C2: H4 1.09, H5 1.09, O11 1.42, H17 1.09
O3: C14 1.21
C6: H1 1.08, C9 1.45, C15 1.35
C7: C9 1.34, H13 1.08, H16 1.08
N8: C12 1.16
C9: C6 1.45, C7 1.34, H10 1.07
O11: C2 1.42, C15 1.35
C12: N8 1.16, C14 1.49
C14: O3 1.21, C12 1.49, C15 1.48
C15: C6 1.35, O11 1.35, C14 1.48

Double bonds: O3=C14, C6=C15, C7=C9
Triple bond: N8#C12

C6=C15 E: C9 and O11 on opposite sides

SMILES: C=C/C=C(/OC)C(=O)C#N

Atoms in the order of the SMILES: C7, C9, C6, C15, O11, C2, C14, O3, C12, N8

30
C13H15ClO
C -0.70 -0.02 1.81
H -0.73 0.00 -3.38
C 2.99 0.40 0.76
H -4.03 -1.10 0.12
C 1.86 0.23 1.73
H 3.82 1.80 -0.64
H 2.89 2.54 0.67
H 3.00 -0.44 0.06
H 1.23 -1.19 3.32
H 0.61 -0.90 0.31
C -1.44 -0.25 -2.60
H 3.94 0.37 1.29
H 1.71 2.50 -1.31
Cl -2.95 -1.28 -4.59
H 1.70 1.06 2.41
C -3.57 -1.19 -1.96
H -0.72 0.26 2.86
C -1.86 0.07 1.15
C -3.30 -0.86 -0.64
H -0.27 0.59 -1.03
H 2.14 -1.96 1.94
O 1.76 1.67 -0.84
H -2.74 0.36 1.71
C -2.10 -0.25 -0.27
H -4.50 -1.67 -2.24
C 2.92 1.69 -0.02
C 0.60 -0.49 1.31
C 1.55 -1.13 2.29
C -2.63 -0.88 -2.94
C -1.18 0.07 -1.28

Bonds of each atom but hydrogen, with their lengths:
C1: H17 1.09, C18 1.34, C27 1.47
C3: C5 1.50, H8 1.09, H12 1.09, C26 1.51
C5: C3 1.50, H15 1.08, C27 1.51, C28 1.50
C11: H2 1.08, C29 1.39, C30 1.38
Cl14: C29 1.73
C16: C19 1.39, H25 1.08, C29 1.39
C18: C1 1.34, H23 1.08, C24 1.48
C19: H4 1.08, C16 1.39, C24 1.40
O22: H13 0.96, C26 1.42
C24: C18 1.48, C19 1.40, C30 1.40
C26: C3 1.51, H6 1.10, H7 1.10, O22 1.42
C27: C1 1.47, C5 1.51, H10 1.08, C28 1.51
C28: C5 1.50, H9 1.08, H21 1.08, C27 1.51
C29: C11 1.39, Cl14 1.73, C16 1.39
C30: C11 1.38, H20 1.08, C24 1.40

Double bond: C1=C18
Aromatic bonds: C11:C29, C11:C30, C16:C19, C16:C29, C19:C24, C24:C30

C1=C18 Z: C27 and C24 on the same side

SMILES: OCC[C@@H]1C[C@H]1/C=C\c1ccc(Cl)cc1

Atoms in the order of the SMILES: O22, C26, C3, C5, C28, C27, C1, C18, C24, C19, C16, C29, Cl14, C11, C30